Distorted molecules, calculated positions (Å) and forces (eV/Å, ±0.009). Atoms in the order of the SMILES, hydrogens last

CS(=O)(=O)C[C@@H](O)CC#N:

Energy above the relaxed shape: 1.36 eV

C1: at (1.96, 1.07, 1.08); force (-1.22, -0.29, -1.18)
S2: at (1.02, 1.53, -0.36); force (-0.04, 2.53, 2.56)
O3: at (1.98, 1.91, -1.34); force (0.00, 0.14, -0.84)
O4: at (0.00, 2.53, 0.10); force (1.19, -1.77, -1.05)
C5: at (0.22, 0.09, -0.82); force (-1.55, -1.84, -1.07)
C6: at (-1.05, -0.23, 0.02); force (1.23, 1.35, 3.35)
O7: at (-2.08, 0.68, -0.12); force (1.52, 3.93, -0.41)
C8: at (-1.55, -1.59, -0.25); force (-5.94, 0.89, -2.37)
C9: at (-0.72, -2.64, 0.01); force (5.16, -5.80, 1.48)
N10: at (0.04, -3.53, 0.25); force (-2.75, 3.22, -0.89)
H11: at (2.65, 0.33, 0.77); force (0.69, -0.51, -0.10)
H12: at (1.29, 0.71, 1.81); force (-0.74, -0.63, 0.83)
H13: at (2.41, 1.94, 1.47); force (0.77, 1.24, 0.18)
H14: at (-0.11, 0.19, -1.87); force (0.21, 0.25, 0.48)
H15: at (0.91, -0.78, -0.83); force (-0.08, 0.65, 0.25)
H16: at (-0.79, -0.21, 1.16); force (0.29, -0.18, -1.54)
H17: at (-1.59, 1.68, 0.00); force (-1.70, -3.73, -0.40)
H18: at (-1.92, -1.58, -1.35); force (0.75, -0.28, 1.37)
H19: at (-2.60, -1.81, 0.28); force (2.20, 0.84, -0.66)

CC(C)c1ccnc(Cl)n1:

Energy above the relaxed shape: 8.60 eV

C1: at (-1.00, -1.08, -1.18); force (-19.20, -13.72, -7.51)
C2: at (-0.06, -0.37, -0.98); force (22.68, 11.35, -2.16)
C3: at (0.14, 0.94, -1.95); force (-3.99, 0.15, -0.14)
C4: at (0.30, 0.04, 0.42); force (0.27, -4.55, -6.38)
C5: at (1.40, -0.54, 1.07); force (-10.41, 6.86, 5.38)
C6: at (1.29, -0.07, 2.33); force (3.78, -2.40, 2.67)
N7: at (0.29, 0.57, 2.92); force (3.39, -0.91, 2.12)
C8: at (-0.56, 0.90, 2.12); force (-7.68, 2.69, -3.33)
Cl9: at (-1.84, 1.85, 2.87); force (-0.27, 0.06, -0.51)
N10: at (-0.78, 0.59, 0.74); force (-0.30, 3.33, 7.05)
H11: at (-2.01, -0.71, -1.01); force (-0.13, 0.16, 0.47)
H12: at (-0.96, -2.11, -0.86); force (0.01, -0.09, 0.70)
H13: at (-1.24, -1.46, -2.52); force (0.94, 1.40, 3.29)
H14: at (0.84, -1.01, -1.54); force (-0.95, 1.24, 1.97)
H15: at (-0.87, 1.60, -1.57); force (2.55, -1.42, -1.71)
H16: at (1.02, 1.65, -1.76); force (-0.87, -1.50, -0.41)
H17: at (-0.02, 0.49, -3.14); force (0.62, 1.78, 3.40)
H18: at (2.15, -0.85, 0.68); force (9.12, -4.31, -4.93)
H19: at (2.05, -0.32, 3.06); force (0.43, -0.12, 0.03)

C=CO[C@@H](/C=C\C1CCC1)c1ccc(Cl)cc1:

Energy above the relaxed shape: 0.29 eV

C1: at (-0.87, 0.23, 3.60); force (-0.03, 0.00, 0.01)
C2: at (-2.00, 0.44, 2.91); force (0.00, -0.01, 0.01)
O3: at (-2.16, 0.50, 1.56); force (-0.06, -0.02, 0.03)
C4: at (-1.01, 0.22, 0.77); force (-0.11, 0.08, 0.03)
C5: at (-1.51, -0.04, -0.62); force (-0.01, -0.03, -0.01)
C6: at (-1.08, -1.00, -1.44); force (-0.02, 0.02, 0.00)
C7: at (-0.03, -2.02, -1.17); force (-0.02, 0.00, -0.05)
C8: at (-0.33, -3.38, -1.86); force (0.04, 0.01, 0.03)
C9: at (0.55, -2.95, -3.05); force (0.01, 0.02, 0.02)
C10: at (1.19, -1.88, -2.14); force (0.01, -0.02, -0.02)
C11: at (-0.03, 1.38, 0.76); force (1.23, -1.08, -0.34)
C12: at (1.34, 1.06, 0.47); force (-2.16, 6.51, 1.04)
C13: at (2.23, 2.19, 0.42); force (-0.33, -1.67, -0.10)
C14: at (1.78, 3.48, 0.63); force (-0.15, -0.28, 0.00)
Cl15: at (2.90, 4.80, 0.55); force (0.00, -0.03, 0.00)
C16: at (0.44, 3.74, 0.90); force (-0.01, 0.03, 0.01)
C17: at (-0.46, 2.69, 0.96); force (0.32, -0.13, -0.07)
H18: at (0.09, 0.11, 3.14); force (0.02, 0.00, 0.00)
H19: at (-0.94, 0.20, 4.67); force (0.00, 0.01, -0.01)
H20: at (-2.95, 0.59, 3.40); force (0.02, 0.00, -0.01)
H21: at (-0.51, -0.66, 1.17); force (-0.01, 0.00, 0.00)
H22: at (-2.26, 0.67, -0.96); force (-0.01, 0.00, 0.00)
H23: at (-1.51, -1.03, -2.44); force (0.01, 0.00, 0.01)
H24: at (0.22, -2.07, -0.12); force (0.00, -0.01, 0.02)
H25: at (0.12, -4.20, -1.31); force (-0.01, 0.00, -0.01)
H26: at (-1.38, -3.61, -2.05); force (-0.02, 0.00, 0.00)
H27: at (1.20, -3.69, -3.49); force (0.00, 0.00, 0.00)
H28: at (-0.05, -2.49, -3.84); force (0.00, 0.00, -0.01)
H29: at (1.38, -0.89, -2.56); force (0.00, 0.00, 0.01)
H30: at (2.10, -2.25, -1.67); force (-0.01, 0.00, 0.00)
H31: at (1.66, 0.13, 0.32); force (1.19, -3.48, -0.57)
H32: at (3.27, 2.01, 0.21); force (0.08, 0.14, 0.00)
H33: at (0.11, 4.76, 1.07); force (0.00, -0.01, 0.00)
H34: at (-1.50, 2.88, 1.19); force (0.00, -0.05, 0.00)

N#CCCC(=O)S:

Energy above the relaxed shape: 2.01 eV

N1: at (2.14, -1.30, -2.44); force (12.22, -14.46, -14.39)
C2: at (1.62, -0.67, -1.81); force (-14.23, 16.27, 16.09)
C3: at (0.71, 0.31, -0.90); force (2.07, -0.54, -3.71)
C4: at (-0.02, -0.43, 0.15); force (1.44, -2.58, -1.23)
C5: at (-0.76, 0.50, 0.93); force (-3.07, -0.76, 3.26)
O6: at (-0.90, 1.66, 0.83); force (0.60, 1.86, -0.90)
S7: at (-1.74, -0.35, 2.27); force (0.50, -0.21, -0.40)
H8: at (0.02, 0.85, -1.61); force (0.95, -0.71, 0.92)
H9: at (1.42, 1.02, -0.49); force (-0.15, 0.14, 0.02)
H10: at (-0.66, -1.20, -0.32); force (0.11, 0.55, 0.54)
H11: at (0.69, -0.99, 0.79); force (-0.44, 0.30, -0.17)
H12: at (-2.26, 0.79, 2.72); force (-0.01, 0.15, -0.03)

C/C=C(/C1CC1)P(C)C:

Energy above the relaxed shape: 1.66 eV

C1: at (0.16, 0.90, -2.91); force (-0.29, 3.49, 1.85)
C2: at (-0.45, 0.19, -1.83); force (-2.54, -4.48, 4.47)
C3: at (-0.20, 0.07, -0.43); force (1.01, 1.09, -4.41)
C4: at (-0.89, -0.84, 0.46); force (-0.46, 1.72, 2.19)
C5: at (-0.32, -2.20, 0.75); force (-1.48, -0.21, 0.93)
C6: at (-1.71, -1.96, -0.03); force (-0.31, -0.03, 8.03)
P7: at (1.14, 1.13, 0.17); force (0.11, 0.65, -0.74)
C8: at (0.14, 2.28, 1.14); force (-0.72, 0.36, 0.76)
C9: at (1.87, 0.21, 1.51); force (1.44, -3.31, 0.86)
H10: at (-0.63, 1.58, -3.29); force (0.86, 0.01, -0.08)
H11: at (0.49, 0.31, -3.66); force (0.83, -2.08, -2.45)
H12: at (1.04, 1.43, -2.49); force (-0.44, 0.28, -0.50)
H13: at (-1.30, -0.58, -2.11); force (1.35, 1.67, 0.10)
H14: at (-1.26, -0.25, 1.39); force (0.43, -1.40, -1.57)
H15: at (-0.33, -2.57, 1.83); force (-0.19, 0.53, -1.76)
H16: at (0.52, -2.55, 0.17); force (0.00, 0.05, -0.19)
H17: at (-1.71, -2.19, -0.96); force (-0.18, -1.42, -5.61)
H18: at (-2.62, -2.18, 0.62); force (1.35, 0.21, -1.38)
H19: at (0.82, 2.88, 1.74); force (0.05, 0.45, -0.11)
H20: at (-0.51, 1.79, 1.87); force (0.07, -0.21, -0.13)
H21: at (-0.52, 2.90, 0.53); force (0.46, 0.01, 0.03)
H22: at (2.38, -0.78, 1.11); force (-0.83, 1.93, 0.37)
H23: at (2.70, 0.71, 2.06); force (-0.92, -0.05, -0.49)
H24: at (1.13, -0.24, 2.22); force (0.41, 0.71, -0.19)

C=C/C(C)=C/c1ccc(C)cc1:

Energy above the relaxed shape: 4.80 eV

C1: at (-2.74, -1.86, 3.37); force (5.50, -8.51, -5.51)
C2: at (-1.68, -2.07, 2.35); force (-4.56, -1.03, 4.36)
C3: at (-1.20, -0.97, 1.62); force (1.05, -0.37, 0.02)
C4: at (-1.49, 0.45, 2.04); force (-1.31, 0.31, -3.34)
C5: at (-0.36, -1.37, 0.65); force (0.50, -1.43, -0.77)
C6: at (0.21, -0.45, -0.24); force (3.71, 2.87, -4.81)
C7: at (-0.33, 0.67, -0.97); force (-3.57, -1.14, 3.96)
C8: at (0.43, 1.44, -1.83); force (-10.75, 4.08, 0.91)
C9: at (1.60, 1.20, -2.15); force (8.34, 2.38, -5.00)
C10: at (2.35, 2.22, -3.22); force (1.51, -6.46, 2.28)
C11: at (2.24, 0.10, -1.67); force (4.26, -3.02, 0.05)
C12: at (1.59, -0.70, -0.73); force (-0.79, -1.97, 1.22)
H13: at (-3.02, -2.70, 3.97); force (-0.33, -0.39, -0.02)
H14: at (-2.88, -1.02, 3.74); force (-1.61, 7.61, 2.70)
H15: at (-1.32, -3.13, 2.12); force (-0.73, 1.76, 0.29)
H16: at (-0.90, 1.22, 1.51); force (0.25, -0.84, 0.57)
H17: at (-2.53, 0.75, 1.65); force (0.93, -0.58, 1.12)
H18: at (-1.40, 0.54, 3.08); force (-0.12, 0.28, 1.39)
H19: at (0.01, -2.48, 0.42); force (-1.23, 2.30, 1.03)
H20: at (-1.46, 1.02, -0.63); force (3.00, -0.87, -1.36)
H21: at (-0.28, 2.32, -2.29); force (2.25, -1.78, 0.88)
H22: at (2.83, 3.00, -2.77); force (0.81, 2.09, 1.17)
H23: at (1.68, 2.42, -3.94); force (-2.42, 1.29, -2.51)
H24: at (3.15, 1.55, -3.69); force (-0.89, 1.06, 0.48)
H25: at (3.43, -0.15, -2.17); force (-3.83, 0.59, 1.93)
H26: at (1.99, -1.68, -0.28); force (0.00, 1.76, -1.03)

CN(/C=C/C#N)Cc1ccc(C(F)(F)F)cc1:

Energy above the relaxed shape: 5.11 eV

C1: at (-2.35, 1.31, -0.10); force (4.85, 3.30, 0.63)
N2: at (-1.15, 1.49, -1.18); force (-3.68, -0.42, 3.74)
C3: at (-0.39, 2.61, -1.03); force (3.45, -9.11, -8.85)
C4: at (-0.61, 3.61, -0.41); force (-2.87, 10.10, 9.15)
C5: at (0.31, 4.74, -0.46); force (-3.02, -3.32, -0.02)
N6: at (0.98, 5.62, -0.63); force (2.44, 3.05, -0.31)
C7: at (-0.66, 0.27, -1.63); force (-1.53, -0.05, -7.35)
C8: at (-0.05, -0.73, -0.84); force (1.59, 1.84, 5.75)
C9: at (-0.47, -2.03, -0.73); force (0.25, -1.43, -1.75)
C10: at (0.23, -2.93, 0.15); force (-4.37, -1.89, -2.71)
C11: at (1.08, -2.43, 1.00); force (4.86, -1.11, 5.37)
C12: at (1.88, -3.44, 2.07); force (-8.10, 4.46, 0.45)
F13: at (3.05, -3.50, 1.93); force (10.12, 0.48, -2.10)
F14: at (1.46, -4.64, 2.01); force (-2.50, -3.08, 0.25)
F15: at (1.73, -2.92, 3.36); force (-0.97, -0.40, -0.54)
C16: at (1.47, -1.09, 1.14); force (-3.21, 2.54, -2.62)
C17: at (0.76, -0.14, 0.30); force (1.27, -6.03, -0.91)
H18: at (-2.86, 2.34, -0.19); force (-0.08, -2.34, 0.37)
H19: at (-1.77, 1.20, 0.94); force (-1.46, 0.52, -1.93)
H20: at (-2.76, 0.35, -0.26); force (-1.29, -0.66, -0.68)
H21: at (0.42, 2.64, -1.87); force (-1.07, -0.19, 1.72)
H22: at (-1.40, 3.68, 0.47); force (1.72, -0.08, -2.08)
H23: at (-1.52, -0.26, -2.26); force (1.26, 0.99, 1.33)
H24: at (-0.02, 0.59, -2.53); force (-0.18, -0.71, 1.19)
H25: at (-1.18, -2.39, -1.55); force (0.92, 0.28, 1.48)
H26: at (-0.15, -4.00, 0.18); force (1.01, 1.60, 0.03)
H27: at (2.11, -0.62, 1.86); force (0.54, -0.61, 0.57)
H28: at (1.22, 0.78, 0.27); force (0.08, 2.31, -0.19)

O=C(CF)O/N=C\c1ccco1:

Energy above the relaxed shape: 5.24 eV

O1: at (2.84, 1.16, -1.29); force (2.34, 0.16, -3.84)
C2: at (2.51, 0.95, -0.23); force (-6.68, -0.18, 2.84)
C3: at (2.90, 1.39, 1.10); force (4.39, -0.12, -1.11)
F4: at (4.19, 1.93, 0.81); force (-0.29, 0.25, 0.59)
O5: at (1.01, 0.53, -0.15); force (2.04, -0.08, -1.18)
N6: at (0.54, 0.36, 1.13); force (20.61, 9.23, -1.34)
C7: at (-0.44, -0.09, 1.26); force (-22.17, -9.15, 2.21)
C8: at (-1.43, -0.54, 0.25); force (3.19, -0.56, -4.98)
C9: at (-1.09, -0.70, -1.15); force (-6.02, -0.97, 0.77)
C10: at (-2.48, -1.31, -1.80); force (2.09, 0.81, 4.49)
C11: at (-3.26, -1.57, -0.65); force (9.22, 5.37, -1.54)
O12: at (-2.60, -1.06, 0.63); force (-1.92, -1.57, -2.86)
H13: at (2.32, 2.18, 1.48); force (-1.19, 0.62, 0.72)
H14: at (3.14, 0.55, 1.70); force (-0.60, -0.61, 1.21)
H15: at (-0.96, -0.18, 2.20); force (0.70, 0.07, 1.09)
H16: at (-0.35, -0.35, -1.82); force (0.66, 0.28, 0.40)
H17: at (-2.71, -1.46, -2.87); force (0.19, -0.07, 1.27)
H18: at (-4.06, -2.06, -0.63); force (-6.54, -3.49, 1.24)